Isomers, computed (gas phase, 298.15 K)

C12H18F2N4O2S (±0.9 kcal/mol)

isomer: ΔH relative to the lowest isomer listed (kcal/mol)
C[C@@]1(COC(F)F)N[C@@H]2CC[C@H](COc3ncn[nH]3)[C@@H]2S1: 0.0
CS[C@@H]1CCC[C@](CO)(N(C(=O)c2c[nH]nn2)C(F)F)C1: 11.4

C6H7ClO3 (±0.2 kcal/mol)

CC(=O)[C@@H]1C(=O)OC[C@H]1Cl: 0.0
CC(=O)[C@@H]1C(=O)OC[C@@H]1Cl: 2.9

C5H10N2O2 (±0.19 kcal/mol)

CCN(C)/C=C/[N+](=O)[O-]: 0.0
CCN(C)/C=C\[N+](=O)[O-]: 6.1

C11H16O2 (±0.2 kcal/mol)

CC(=O)C/C=C\[C@@H]1C[C@@H]1CC(C)=O: 0.0
CC(=O)C/C=C\[C@@H]1C[C@H]1CC(C)=O: 1.5
CC(=O)C/C=C/[C@@H]1C[C@@H]1CC(C)=O: 1.9
CC(=O)C/C=C/[C@@H]1C[C@H]1CC(C)=O: 3.5